## Conformers (computed, isolated molecules, atoms numbered as in the SMILES, hydrogens last, from a machine-learned potential, ±0.004 eV)

### CC(=O)CC(=O)N(C)Cc1ccc(C)cc1

conformer: shape | ΔE (eV)
1: C1-C2-C4-C5 51°; C2-C4-C5-O6 -103°; C4-C5-N7-C8 -8°; C5-N7-C9-C10 93°; N7-C9-C10-C11 101° | 0.000
2: C1-C2-C4-C5 50°; C2-C4-C5-O6 -100°; C4-C5-N7-C8 -7°; C5-N7-C9-C10 97°; N7-C9-C10-C11 106° | 0.000
3: C1-C2-C4-C5 -74°; C2-C4-C5-O6 94°; C4-C5-N7-C8 -177°; C5-N7-C9-C10 -93°; N7-C9-C10-C11 17° | 0.006
4: C1-C2-C4-C5 71°; C2-C4-C5-O6 -99°; C4-C5-N7-C8 10°; C5-N7-C9-C10 -97°; N7-C9-C10-C11 70° | 0.007

### C/C=C/C(=O)Cc1ccc(OC)cc1

1: C2-C3-C4-O5 176°; C3-C4-C6-C7 79°; C4-C6-C7-C8 52°; C9-C10-O11-C12 1° | 0.000
2: C2-C3-C4-O5 177°; C3-C4-C6-C7 77°; C4-C6-C7-C8 51°; C9-C10-O11-C12 179° | 0.003
3: C2-C3-C4-O5 -3°; C3-C4-C6-C7 65°; C4-C6-C7-C8 -118°; C9-C10-O11-C12 179° | 0.004
4: C2-C3-C4-O5 -4°; C3-C4-C6-C7 68°; C4-C6-C7-C8 64°; C9-C10-O11-C12 0° | 0.004
5: C2-C3-C4-O5 -5°; C3-C4-C6-C7 63°; C4-C6-C7-C8 61°; C9-C10-O11-C12 1° | 0.005

### C[P@@](CCl)c1ccc(CC(=O)[C@@]23CCCCC[C@@H]2SCO3)cc1

1: C1-P2-C3-Cl4 52°; C1-P2-C5-C6 -3°; C7-C8-C9-C10 -66°; C8-C9-C10-O11 102°; C9-C10-C12-C13 93° | 0.000
2: C1-P2-C3-Cl4 50°; C1-P2-C5-C6 -20°; C7-C8-C9-C10 96°; C8-C9-C10-O11 7°; C9-C10-C12-C13 102° | 0.004
3: C1-P2-C3-Cl4 50°; C1-P2-C5-C6 -20°; C7-C8-C9-C10 88°; C8-C9-C10-O11 4°; C9-C10-C12-C13 103° | 0.007
4: C1-P2-C3-Cl4 52°; C1-P2-C5-C6 172°; C7-C8-C9-C10 119°; C8-C9-C10-O11 83°; C9-C10-C12-C13 65° | 0.037
5: C1-P2-C3-Cl4 175°; C1-P2-C5-C6 133°; C7-C8-C9-C10 92°; C8-C9-C10-O11 4°; C9-C10-C12-C13 102° | 0.083

### C[P@@](CCl)c1ccc(CC(=O)[C@@]23CCCCC[C@H]2SCO3)cc1

1: C1-P2-C3-Cl4 53°; C1-P2-C5-C6 172°; C7-C8-C9-C10 108°; C8-C9-C10-O11 101°; C9-C10-C12-C13 99° | 0.000
2: C1-P2-C3-Cl4 52°; C1-P2-C5-C6 174°; C7-C8-C9-C10 120°; C8-C9-C10-O11 84°; C9-C10-C12-C13 58° | 0.009
3: C1-P2-C3-Cl4 -71°; C1-P2-C5-C6 172°; C7-C8-C9-C10 60°; C8-C9-C10-O11 -97°; C9-C10-C12-C13 104° | 0.055
4: C1-P2-C3-Cl4 51°; C1-P2-C5-C6 172°; C7-C8-C9-C10 -70°; C8-C9-C10-O11 102°; C9-C10-C12-C13 97° | 0.071
5: C1-P2-C3-Cl4 171°; C1-P2-C5-C6 143°; C7-C8-C9-C10 109°; C8-C9-C10-O11 101°; C9-C10-C12-C13 97° | 0.074

### C[P@@](CCl)c1ccc(CC(=O)[C@]23CCCCC[C@@H]2SCO3)cc1

1: C1-P2-C3-Cl4 53°; C1-P2-C5-C6 -176°; C7-C8-C9-C10 68°; C8-C9-C10-O11 -101°; C9-C10-C12-C13 -98° | 0.000
2: C1-P2-C3-Cl4 -71°; C1-P2-C5-C6 145°; C7-C8-C9-C10 118°; C8-C9-C10-O11 96°; C9-C10-C12-C13 -99° | 0.049
3: C1-P2-C3-Cl4 51°; C1-P2-C5-C6 -5°; C7-C8-C9-C10 98°; C8-C9-C10-O11 -1°; C9-C10-C12-C13 -111° | 0.075
4: C1-P2-C3-Cl4 51°; C1-P2-C5-C6 -12°; C7-C8-C9-C10 125°; C8-C9-C10-O11 70°; C9-C10-C12-C13 -167° | 0.083
5: C1-P2-C3-Cl4 -71°; C1-P2-C5-C6 179°; C7-C8-C9-C10 87°; C8-C9-C10-O11 -4°; C9-C10-C12-C13 -110° | 0.107

### C[P@@](CCl)c1ccc(CC(=O)[C@]23CCCCC[C@H]2SCO3)cc1

1: C1-P2-C3-Cl4 53°; C1-P2-C5-C6 -8°; C7-C8-C9-C10 -64°; C8-C9-C10-O11 116°; C9-C10-C12-C13 90° | 0.000
2: C1-P2-C3-Cl4 35°; C1-P2-C5-C6 96°; C7-C8-C9-C10 -107°; C8-C9-C10-O11 -101°; C9-C10-C12-C13 -98° | 0.012
3: C1-P2-C3-Cl4 51°; C1-P2-C5-C6 170°; C7-C8-C9-C10 74°; C8-C9-C10-O11 -11°; C9-C10-C12-C13 -101° | 0.016
4: C1-P2-C3-Cl4 175°; C1-P2-C5-C6 -43°; C7-C8-C9-C10 -99°; C8-C9-C10-O11 -9°; C9-C10-C12-C13 -98° | 0.057
5: C1-P2-C3-Cl4 51°; C1-P2-C5-C6 -8°; C7-C8-C9-C10 110°; C8-C9-C10-O11 28°; C9-C10-C12-C13 80° | 0.097